## Conformers (computed, gas phase, atoms numbered as in the SMILES, hydrogens last, ±0.1 kcal/mol)

### Nc1cscc1NC(=O)N[C@H]1C[C@H]2CCN[C@H]2C1

conformer: shape | energy above the lowest (kcal/mol)
1: H19-N1-C2-C3 -14°; C5-C6-N7-C8 4°; C6-N7-C8-O9 -8°; N7-C8-N10-C11 170°; C8-N10-C11-C12 164° | 0.00
2: H19-N1-C2-C3 -147°; C5-C6-N7-C8 42°; C6-N7-C8-O9 -169°; N7-C8-N10-C11 174°; C8-N10-C11-C12 -60°; hydrogen bond N16-H···O9 2.20 Å | 0.22
3: H19-N1-C2-C3 -145°; C5-C6-N7-C8 37°; C6-N7-C8-O9 -168°; N7-C8-N10-C11 175°; C8-N10-C11-C12 80° | 0.28
4: H19-N1-C2-C3 -101°; C5-C6-N7-C8 -4°; C6-N7-C8-O9 7°; N7-C8-N10-C11 -172°; C8-N10-C11-C12 -67°; hydrogen bond N16-H···O9 2.20 Å | 0.44
5: H19-N1-C2-C3 -13°; C5-C6-N7-C8 2°; C6-N7-C8-O9 -8°; N7-C8-N10-C11 169°; C8-N10-C11-C12 165° | 0.84

### Nc1n[nH]c([C@H](O)CO)n1

1: H11-N1-C2-N3 -153°; N4-C5-C6-O7 -31°; C5-C6-O7-H15 -79°; C5-C6-C8-O9 62°; C6-C8-O9-H18 -76° | 0.00
2: H11-N1-C2-N3 24°; N4-C5-C6-O7 92°; C5-C6-O7-H15 48°; C5-C6-C8-O9 60°; C6-C8-O9-H18 57°; hydrogen bond N4-H···O9 2.20 Å | 0.90
3: H11-N1-C2-N3 -23°; N4-C5-C6-O7 -11°; C5-C6-O7-H15 170°; C5-C6-C8-O9 -67°; C6-C8-O9-H18 55°; hydrogen bond O9-H···N10 2.06 Å | 1.08
4: H11-N1-C2-N3 -25°; N4-C5-C6-O7 -1°; C5-C6-O7-H15 -168°; C5-C6-C8-O9 177°; C6-C8-O9-H18 -171°; hydrogen bond O7-H···O9 2.24 Å | 1.42
5: H11-N1-C2-N3 -24°; N4-C5-C6-O7 166°; C5-C6-O7-H15 15°; C5-C6-C8-O9 -64°; C6-C8-O9-H18 -175°; hydrogen bond N4-H···O9 2.26 Å; hydrogen bond O7-H···N10 2.11 Å | 1.72

18
Nc1n[nH]c([C@H](O)CO)n1 conformer 1, 0.00 kcal/mol
N -3.291 0.114 -0.161
C -2.015 0.304 0.320
N -1.702 1.269 1.166
N -0.354 1.103 1.279
C 0.060 0.083 0.528
C 1.495 -0.342 0.427
O 2.340 0.782 0.588
C 1.735 -1.033 -0.903
O 1.478 -0.133 -1.967
N -0.967 -0.457 -0.110
H -3.477 -0.842 -0.411
H -4.003 0.511 0.428
H 0.205 1.732 1.826
H 1.733 -1.026 1.243
H 2.340 1.235 -0.264
H 2.785 -1.309 -0.970
H 1.117 -1.928 -0.976
H 0.521 -0.063 -2.042

18
Nc1n[nH]c([C@H](O)CO)n1 conformer 2, 0.90 kcal/mol
N 3.266 -0.331 1.457
C 2.121 -0.214 0.700
N 2.076 -0.530 -0.584
N 0.763 -0.325 -0.871
C 0.107 0.097 0.214
C -1.360 0.370 0.288
O -2.070 -0.793 0.711
C -1.969 0.753 -1.044
O -1.802 -0.277 -2.005
N 0.938 0.183 1.243
H 4.110 -0.300 0.911
H 3.282 0.302 2.239
H 0.373 -0.515 -1.778
H -1.506 1.184 1.002
H -1.621 -1.152 1.480
H -1.478 1.639 -1.441
H -3.027 0.975 -0.892
H -2.203 -1.066 -1.629

18
Nc1n[nH]c([C@H](O)CO)n1 conformer 3, 1.08 kcal/mol
N -0.172 3.340 -0.011
C 0.329 2.066 -0.163
N 1.373 1.790 -0.923
N 1.437 0.432 -0.817
C 0.468 -0.022 -0.026
C 0.239 -1.465 0.272
O 1.048 -2.188 -0.642
C -1.244 -1.802 0.122
O -2.017 -1.159 1.103
N -0.267 0.987 0.418
H 0.501 4.060 -0.212
H -0.644 3.476 0.867
H 2.114 -0.106 -1.325
H 0.535 -1.664 1.307
H 1.052 -3.109 -0.379
H -1.561 -1.546 -0.893
H -1.376 -2.876 0.260
H -1.817 -0.214 1.042

18
Nc1n[nH]c([C@H](O)CO)n1 conformer 4, 1.42 kcal/mol
N 2.566 -0.567 2.441
C 1.325 -0.388 1.866
N 0.213 -0.863 2.400
N -0.708 -0.513 1.459
C -0.123 0.139 0.455
C -0.869 0.650 -0.727
O -2.224 0.283 -0.557
C -0.309 0.068 -2.008
O -1.136 0.580 -3.046
N 1.177 0.243 0.668
H 2.525 -0.719 3.435
H 3.217 0.155 2.184
H -1.681 -0.736 1.560
H -0.771 1.739 -0.774
H -2.653 0.439 -1.404
H 0.731 0.375 -2.124
H -0.364 -1.023 -1.962
H -0.916 0.138 -3.867

### Nc1n[nH]c(C[C@H](O)CO)n1

1: H12-N1-C2-N3 24°; N4-C5-C6-C7 -143°; C5-C6-C7-O8 -61°; C6-C7-O8-H18 49°; C6-C7-C9-O10 62°; hydrogen bond O8-H···N11 1.96 Å | 0.00
2: H12-N1-C2-N3 -21°; N4-C5-C6-C7 -119°; C5-C6-C7-O8 57°; C6-C7-O8-H18 -100°; C6-C7-C9-O10 83°; hydrogen bond O8-H···O10 2.09 Å; hydrogen bond O10-H···N11 1.90 Å | 0.11
3: H12-N1-C2-N3 24°; N4-C5-C6-C7 -121°; C5-C6-C7-O8 57°; C6-C7-O8-H18 -101°; C6-C7-C9-O10 82°; hydrogen bond O8-H···O10 2.09 Å; hydrogen bond O10-H···N11 1.88 Å | 0.13
4: H12-N1-C2-N3 -154°; N4-C5-C6-C7 -53°; C5-C6-C7-O8 64°; C6-C7-O8-H18 -168°; C6-C7-C9-O10 177°; hydrogen bond N4-H···O8 2.30 Å; hydrogen bond O8-H···O10 2.20 Å | 1.23
5: H12-N1-C2-N3 25°; N4-C5-C6-C7 -53°; C5-C6-C7-O8 64°; C6-C7-O8-H18 -169°; C6-C7-C9-O10 177°; hydrogen bond N4-H···O8 2.29 Å; hydrogen bond O8-H···O10 2.20 Å | 1.43

### Nc1n[nH]c(Oc2nn[nH]n2)n1

1: H13-N1-C2-N3 -155°; N4-C5-O6-C7 -1°; C5-O6-C7-N8 0°; hydrogen bond N4-H···N8 2.10 Å | 0.00
2: H13-N1-C2-N3 -24°; N4-C5-O6-C7 0°; C5-O6-C7-N8 -180°; hydrogen bond N4-H···N11 2.12 Å | 1.27
3: H13-N1-C2-N3 154°; N4-C5-O6-C7 169°; C5-O6-C7-N8 -81° | 1.99

16
Nc1n[nH]c(Oc2nn[nH]n2)n1 conformer 1, 0.00 kcal/mol
N -0.782 -3.216 -2.022
C -0.602 -2.013 -1.379
N -1.086 -0.875 -1.838
N -0.599 0.023 -0.924
C 0.116 -0.639 -0.012
O 0.754 -0.111 1.062
C 0.735 1.203 1.293
N 0.118 2.143 0.549
N 0.371 3.286 1.148
N 1.104 2.980 2.189
N 1.372 1.692 2.344
N 0.151 -1.925 -0.244
H -0.722 -4.005 -1.401
H -1.596 -3.237 -2.612
H -0.775 1.011 -0.978
H 1.441 3.682 2.826

16
Nc1n[nH]c(Oc2nn[nH]n2)n1 conformer 2, 1.27 kcal/mol
N 3.251 -1.875 0.793
C 2.112 -1.205 0.414
N 1.981 -0.620 -0.762
N 0.743 -0.043 -0.646
C 0.245 -0.328 0.559
O -0.956 0.055 1.053
C -1.794 0.799 0.328
N -2.979 1.160 0.858
N -3.569 1.868 -0.070
N -2.742 1.903 -1.088
N -1.601 1.247 -0.902
N 1.061 -1.058 1.272
H 3.797 -2.213 0.019
H 3.080 -2.574 1.496
H 0.328 0.496 -1.384
H -2.957 2.390 -1.941

16
Nc1n[nH]c(Oc2nn[nH]n2)n1 conformer 3, 1.99 kcal/mol
N -1.159 -1.352 2.689
C -1.240 -1.116 1.337
N -2.266 -1.493 0.601
N -1.928 -0.971 -0.626
C -0.755 -0.354 -0.524
O -0.194 0.216 -1.610
C 0.875 1.001 -1.349
N 0.769 2.268 -0.912
N 1.998 2.709 -0.836
N 2.762 1.708 -1.228
N 2.114 0.605 -1.565
N -0.265 -0.408 0.685
H -0.213 -1.404 3.026
H -1.735 -2.116 2.999
H -2.526 -1.077 -1.423
H 3.764 1.783 -1.266

### Nc1n[nH]c(S(N)(=O)=O)n1

1: H11-N1-C2-N3 23°; N4-C5-S6-N7 126°; C5-S6-N7-H14 -65° | 0.00
2: H11-N1-C2-N3 -156°; N4-C5-S6-N7 -116°; C5-S6-N7-H14 -111° | 1.18
3: H11-N1-C2-N3 24°; N4-C5-S6-N7 -117°; C5-S6-N7-H14 113° | 1.38

15
Nc1n[nH]c(S(N)(=O)=O)n1 conformer 1, 0.00 kcal/mol
N 2.456 -1.834 0.052
C 1.621 -0.744 0.068
N 2.042 0.486 -0.206
N 0.888 1.193 -0.146
C -0.125 0.383 0.164
S -1.770 0.982 0.350
N -2.685 0.079 -0.634
O -1.725 2.301 -0.187
O -2.191 0.705 1.675
N 0.286 -0.862 0.306
H 3.427 -1.602 0.179
H 2.143 -2.582 0.645
H 0.859 2.183 -0.316
H -2.470 0.194 -1.614
H -2.758 -0.883 -0.336

15
Nc1n[nH]c(S(N)(=O)=O)n1 conformer 2, 1.18 kcal/mol
N 1.266 -0.314 -2.881
C 0.987 -0.402 -1.539
N 1.413 -1.408 -0.783
N 0.846 -1.115 0.411
C 0.144 0.016 0.314
S -0.685 0.688 1.707
N -2.251 0.619 1.293
O -0.309 2.052 1.822
O -0.461 -0.269 2.742
N 0.200 0.509 -0.906
H 1.233 0.629 -3.230
H 2.092 -0.815 -3.158
H 0.984 -1.689 1.224
H -2.670 1.521 1.131
H -2.789 -0.023 1.853

15
Nc1n[nH]c(S(N)(=O)=O)n1 conformer 3, 1.38 kcal/mol
N -0.977 -1.041 -2.837
C -0.760 -0.319 -1.690
N -1.117 0.956 -1.568
N -0.777 1.215 -0.284
C -0.255 0.122 0.276
S 0.269 0.133 1.952
N 1.867 -0.130 1.855
O 0.070 1.483 2.370
O -0.330 -0.974 2.607
N -0.219 -0.881 -0.576
H -1.056 -0.479 -3.667
H -0.357 -1.826 -2.938
H -0.931 2.113 0.140
H 2.422 0.657 2.149
H 2.152 -1.028 2.211

### Nc1n[nH]nc1N

1: H8-N1-C2-N3 133°; N5-C6-N7-H11 9° | 0.00
2: H8-N1-C2-N3 -136°; N5-C6-N7-H11 136° | 1.87

12
Nc1n[nH]nc1N conformer 1, 0.00 kcal/mol
N 0.823 -0.358 1.671
C 0.583 0.109 0.380
N 1.470 0.769 -0.350
N 0.842 0.938 -1.511
N -0.387 0.437 -1.591
C -0.574 -0.101 -0.394
N -1.764 -0.694 0.022
H 0.063 -0.137 2.298
H 1.689 0.007 2.038
H 1.268 1.420 -2.277
H -2.409 -0.800 -0.747
H -1.604 -1.589 0.462

12
Nc1n[nH]nc1N conformer 2, 1.87 kcal/mol
N -0.291 -0.063 1.895
C -0.237 -0.394 0.542
N -0.726 -1.527 0.057
N -0.387 -1.484 -1.227
N 0.270 -0.398 -1.622
C 0.386 0.312 -0.508
N 1.098 1.509 -0.443
H -0.560 0.894 2.061
H -0.908 -0.685 2.396
H -0.594 -2.235 -1.855
H 0.618 2.231 0.069
H 1.331 1.841 -1.367